Enthalpies of homolysis (computed, isolated molecules, 298.15 K, machine-learned potential, ±2 kJ/mol)

**C=Cc1ccc(CN)o1**

{"bond": "C-N", "radicals_formed": "[CH2]c1ccc(C=C)o1 + [NH2]", "enthalpy_of_homolysis_kj_per_mol": 284}
{"bond": "C-H", "radicals_formed": "C=Cc1ccc([CH]N)o1 + [H]", "enthalpy_of_homolysis_kj_per_mol": 321}
{"bond": "N-H", "radicals_formed": "C=Cc1ccc(C[NH])o1 + [H]", "enthalpy_of_homolysis_kj_per_mol": 423}
{"bond": "C-H", "radicals_formed": "C=[C]c1ccc(CN)o1 + [H]", "enthalpy_of_homolysis_kj_per_mol": 436}
{"bond": "C-C", "radicals_formed": "C=Cc1cc[c]o1 + [CH2]N", "enthalpy_of_homolysis_kj_per_mol": 439}
{"bond": "C-H", "radicals_formed": "[CH]=Cc1ccc(CN)o1 + [H]", "enthalpy_of_homolysis_kj_per_mol": 472}
{"bond": "C-H", "radicals_formed": "C=Cc1[c]cc(CN)o1 + [H]", "enthalpy_of_homolysis_kj_per_mol": 501}
{"bond": "C-H", "radicals_formed": "C=Cc1c[c]c(CN)o1 + [H]", "enthalpy_of_homolysis_kj_per_mol": 501}
{"bond": "C-C", "radicals_formed": "[CH]=C + NCc1cc[c]o1", "enthalpy_of_homolysis_kj_per_mol": 528}

**CCc1nc2ccc(C(F)(F)F)cc2[nH]1**

{"bond": "C-C", "radicals_formed": "[CH3] + [CH2]c1nc2ccc(C(F)(F)F)cc2[nH]1", "enthalpy_of_homolysis_kj_per_mol": 330}
{"bond": "C-H", "radicals_formed": "C[CH]c1nc2ccc(C(F)(F)F)cc2[nH]1 + [H]", "enthalpy_of_homolysis_kj_per_mol": 365}
{"bond": "N-H", "radicals_formed": "CCC1=Nc2ccc(C(F)(F)F)cc2[N]1 + [H]", "enthalpy_of_homolysis_kj_per_mol": 419}
{"bond": "C-H", "radicals_formed": "[CH2]Cc1nc2ccc(C(F)(F)F)cc2[nH]1 + [H]", "enthalpy_of_homolysis_kj_per_mol": 425}
{"bond": "C-C", "radicals_formed": "[CH2]C + FC(F)(F)c1ccc2n[c][nH]c2c1", "enthalpy_of_homolysis_kj_per_mol": 458}
{"bond": "C-C", "radicals_formed": "CCc1nc2cc[c]cc2[nH]1 + F[C](F)F", "enthalpy_of_homolysis_kj_per_mol": 467}
{"bond": "C-H", "radicals_formed": "CCc1nc2c[c]c(C(F)(F)F)cc2[nH]1 + [H]", "enthalpy_of_homolysis_kj_per_mol": 479}
{"bond": "C-H", "radicals_formed": "CCc1nc2ccc(C(F)(F)F)[c]c2[nH]1 + [H]", "enthalpy_of_homolysis_kj_per_mol": 480}
{"bond": "C-H", "radicals_formed": "CCc1nc2[c]cc(C(F)(F)F)cc2[nH]1 + [H]", "enthalpy_of_homolysis_kj_per_mol": 481}
{"bond": "C-F", "radicals_formed": "CCc1nc2ccc([C](F)F)cc2[nH]1 + [F]", "enthalpy_of_homolysis_kj_per_mol": 502}

**CN(C)CC(F)P(C)C**

{"bond": "C-P", "radicals_formed": "CN(C)C[CH]F + C[P]C", "enthalpy_of_homolysis_kj_per_mol": 301}
{"bond": "C-P", "radicals_formed": "C[P]C(F)CN(C)C + [CH3]", "enthalpy_of_homolysis_kj_per_mol": 315}
{"bond": "C-N", "radicals_formed": "C[N]C + [CH2]C(F)P(C)C", "enthalpy_of_homolysis_kj_per_mol": 328}
{"bond": "C-N", "radicals_formed": "[CH3] + C[N]CC(F)P(C)C", "enthalpy_of_homolysis_kj_per_mol": 329}
{"bond": "C-C", "radicals_formed": "[CH2]N(C)C + CP(C)[CH]F", "enthalpy_of_homolysis_kj_per_mol": 332}
{"bond": "C-H", "radicals_formed": "CN(C)[CH]C(F)P(C)C + [H]", "enthalpy_of_homolysis_kj_per_mol": 375}
{"bond": "C-H", "radicals_formed": "[CH2]N(C)CC(F)P(C)C + [H]", "enthalpy_of_homolysis_kj_per_mol": 387}
{"bond": "C-H", "radicals_formed": "CN(C)C[C](F)P(C)C + [H]", "enthalpy_of_homolysis_kj_per_mol": 397}
{"bond": "C-H", "radicals_formed": "[CH2]P(C)C(F)CN(C)C + [H]", "enthalpy_of_homolysis_kj_per_mol": 411}
{"bond": "C-F", "radicals_formed": "CN(C)C[CH]P(C)C + [F]", "enthalpy_of_homolysis_kj_per_mol": 448}